# Enthalpies of homolysis (calculated, gas phase, 298.15 K, some bonds left out, ±0.5 kcal/mol)

## 3-fluoromethylpyridine, FCc1cccnc1

bond	radicals formed	enthalpy of homolysis (kcal/mol)
C-H	FCc1c[c]cnc1 + hydrogen atom, [H]	113.2
C-H	FCc1[c]ccnc1 + hydrogen atom, [H]	112.2
C-H	FCc1cc[c]nc1 + hydrogen atom, [H]	107.9
C-H	FCc1[c]nccc1 + hydrogen atom, [H]	106.3
C-C	[CH2]F + [c]1cccnc1	103.3
C-F	fluorine atom, [F] + [CH2]c1cccnc1	98.7
C-H	F[CH]c1cccnc1 + hydrogen atom, [H]	87.2

## C#CCOc1cccc(C(C)=O)c1

bond	radicals formed	enthalpy of homolysis (kcal/mol)
C-H	[C]#CCOc1cccc(C(C)=O)c1 + hydrogen atom, [H]	133.5
C-C	[C]#C + [CH2]Oc1cccc(C(C)=O)c1	120.1
C-H	C#CCOc1[c]ccc(C(C)=O)c1 + hydrogen atom, [H]	113.4
C-H	C#CCOc1c[c]cc(C(C)=O)c1 + hydrogen atom, [H]	112.9
C-H	C#CCOc1cc[c]c(C(C)=O)c1 + hydrogen atom, [H]	112.9
C-H	C#CCOc1[c]c(C(C)=O)ccc1 + hydrogen atom, [H]	112.1
C-O	C#CC[O] + CC(=O)c1c[c]ccc1	102.6
C-C	C#CCOc1c[c]ccc1 + acetyl radical, C[C]=O	98.2
C-H	C#CCOc1cccc(C([CH2])=O)c1 + hydrogen atom, [H]	97.0
C-H	C#C[CH]Oc1cccc(C(C)=O)c1 + hydrogen atom, [H]	86.8
C-C	C#CCOc1cccc([C]=O)c1 + methyl radical, [CH3]	85.1
C-O	C#C[CH2] + CC(=O)c1cccc([O])c1	53.6

## O=C(Oc1ccccc1)n1cnnn1

bond	radicals formed	enthalpy of homolysis (kcal/mol)
C-H	O=C(Oc1ccccc1)n1[c]nnn1 + hydrogen atom, [H]	122.0
C-H	O=C(Oc1[c]cccc1)n1cnnn1 + hydrogen atom, [H]	114.2
C-H	O=C(Oc1cc[c]cc1)n1cnnn1 + hydrogen atom, [H]	113.7
C-H	O=C(Oc1c[c]ccc1)n1cnnn1 + hydrogen atom, [H]	113.4
C-O	[O]C(=O)n1cnnn1 + phenyl radical, [c]1ccccc1	104.5
C-O	O=[C]n1cnnn1 + phenoxy radical, [O]c1ccccc1	79.1

## CN(C)COCC=O

bond	radicals formed	enthalpy of homolysis (kcal/mol)
C-H	CN(C)[CH]OCC=O + hydrogen atom, [H]	93.6
C-H	[CH2]N(C)COCC=O + hydrogen atom, [H]	92.9
C-H	CN(C)COC[C]=O + hydrogen atom, [H]	89.4
C-H	CN(C)CO[CH]C=O + hydrogen atom, [H]	82.8
C-O	[CH2]N(C)C + [O]CC=O	82.5
C-N	C[N]C + [CH2]OCC=O	81.5
C-N	methyl radical, [CH3] + C[N]COCC=O	80.0
C-C	[CH2]OCN(C)C + formyl radical, [CH]=O	78.8
C-O	CN(C)C[O] + [CH2]C=O	76.8